Bond dissociation enthalpy by substituent (calculated, isolated molecules, 298.15 K, from a machine-learned potential, ±0.5 kcal/mol)

substituent: molecule, product, bond dissociation enthalpy (kcal/mol)
tert-butyl: COC(=O)CC(=O)N(C)CC(C)(C)C, [CH2]N(CC(C)(C)C)C(=O)CC(=O)OC + [H], 91.5
carboxymethyl: COC(=O)CC(=O)N(C)CCC(=O)O, [CH2]N(CCC(=O)O)C(=O)CC(=O)OC + [H], 92.1
ethyl: CCCN(C)C(=O)CC(=O)OC, [CH2]N(CCC)C(=O)CC(=O)OC + [H], 92.5
cyclopropyl: COC(=O)CC(=O)N(C)CC1CC1, [CH2]N(CC1CC1)C(=O)CC(=O)OC + [H], 92.5
benzyl: COC(=O)CC(=O)N(C)CCc1ccccc1, [CH2]N(CCc1ccccc1)C(=O)CC(=O)OC + [H], 92.5
methyl: CCN(C)C(=O)CC(=O)OC, [CH2]N(CC)C(=O)CC(=O)OC + [H], 92.6
isopropyl: COC(=O)CC(=O)N(C)CC(C)C, [CH2]N(CC(C)C)C(=O)CC(=O)OC + [H], 93.0
H: COC(=O)CC(=O)N(C)C, [CH2]N(C)C(=O)CC(=O)OC + [H], 93.2
aminomethyl: COC(=O)CC(=O)N(C)CCN, [CH2]N(CCN)C(=O)CC(=O)OC + [H], 93.3
dimethylamino: COC(=O)CC(=O)N(C)CN(C)C, [CH2]N(CN(C)C)C(=O)CC(=O)OC + [H], 93.3
carbamoyl: COC(=O)CC(=O)N(C)CC(N)=O, [CH2]N(CC(N)=O)C(=O)CC(=O)OC + [H], 93.4
acetyl: COC(=O)CC(=O)N(C)CC(C)=O, [CH2]N(CC(C)=O)C(=O)CC(=O)OC + [H], 93.4
hydroxymethyl: COC(=O)CC(=O)N(C)CCO, [CH2]N(CCO)C(=O)CC(=O)OC + [H], 93.4
amino: COC(=O)CC(=O)N(C)CN, [CH2]N(CN)C(=O)CC(=O)OC + [H], 93.5
ethynyl: C#CCN(C)C(=O)CC(=O)OC, C#CCN([CH2])C(=O)CC(=O)OC + [H], 93.7
acetamido: COC(=O)CC(=O)N(C)CNC(C)=O, [CH2]N(CNC(C)=O)C(=O)CC(=O)OC + [H], 93.7
methoxycarbonyl: COC(=O)CC(=O)N(C)CC(=O)OC, [CH2]N(CC(=O)OC)C(=O)CC(=O)OC + [H], 93.8
methylthio: COC(=O)CC(=O)N(C)CSC, [CH2]N(CSC)C(=O)CC(=O)OC + [H], 93.8
phenyl: COC(=O)CC(=O)N(C)Cc1ccccc1, [CH2]N(Cc1ccccc1)C(=O)CC(=O)OC + [H], 93.9
mercapto: COC(=O)CC(=O)N(C)CS, [CH2]N(CS)C(=O)CC(=O)OC + [H], 94.0
trifluoromethyl: COC(=O)CC(=O)N(C)CC(F)(F)F, [CH2]N(CC(F)(F)F)C(=O)CC(=O)OC + [H], 94.1
vinyl: C=CCN(C)C(=O)CC(=O)OC, [CH2]N(CC=C)C(=O)CC(=O)OC + [H], 94.3
carboxy: COC(=O)CC(=O)N(C)CC(=O)O, [CH2]N(CC(=O)O)C(=O)CC(=O)OC + [H], 94.4
formyl: COC(=O)CC(=O)N(C)CC=O, [CH2]N(CC=O)C(=O)CC(=O)OC + [H], 94.4
cyano: COC(=O)CC(=O)N(C)CC#N, [CH2]N(CC#N)C(=O)CC(=O)OC + [H], 94.5
fluoro: COC(=O)CC(=O)N(C)CF, [CH2]N(CF)C(=O)CC(=O)OC + [H], 94.8
methylsulfonyl: COC(=O)CC(=O)N(C)CS(C)(=O)=O, [CH2]N(CS(C)(=O)=O)C(=O)CC(=O)OC + [H], 94.9
methoxy: COCN(C)C(=O)CC(=O)OC, [CH2]N(COC)C(=O)CC(=O)OC + [H], 94.9
hydroxy: COC(=O)CC(=O)N(C)CO, [CH2]N(CO)C(=O)CC(=O)OC + [H], 95.0
bromo: COC(=O)CC(=O)N(C)CBr, [CH2]N(CBr)C(=O)CC(=O)OC + [H], 95.4
chloro: COC(=O)CC(=O)N(C)CCl, [CH2]N(CCl)C(=O)CC(=O)OC + [H], 95.8
nitro: COC(=O)CC(=O)N(C)C[N+](=O)[O-], [CH2]N(C[N+](=O)[O-])C(=O)CC(=O)OC + [H], 96.3
acetoxy: COC(=O)CC(=O)N(C)COC(C)=O, [CH2]N(COC(C)=O)C(=O)CC(=O)OC + [H], 96.6

vinyl: C=CCC(C)C1CC1, [CH2]C=C + C[CH]C1CC1, 72.1
phenyl: CC(Cc1ccccc1)C1CC1, C[CH]C1CC1 + [CH2]c1ccccc1, 75.1
ethynyl: C#CCC(C)C1CC1, C#C[CH2] + C[CH]C1CC1, 76.4
dimethylamino: CC(CN(C)C)C1CC1, C[CH]C1CC1 + [CH2]N(C)C, 78.2
methylthio: CSCC(C)C1CC1, [CH2]SC + C[CH]C1CC1, 79.1
amino: CC(CN)C1CC1, C[CH]C1CC1 + [CH2]N, 79.5
formyl: CC(CC=O)C1CC1, C[CH]C1CC1 + [CH2]C=O, 80.1
mercapto: CC(CS)C1CC1, C[CH]C1CC1 + [CH2]S, 80.8
acetamido: CC(=O)NCC(C)C1CC1, [CH2]NC(C)=O + C[CH]C1CC1, 81.2
cyano: CC(CC#N)C1CC1, C[CH]C1CC1 + [CH2]C#N, 81.5
acetyl: CC(=O)CC(C)C1CC1, [CH2]C(C)=O + C[CH]C1CC1, 81.5
cyclopropyl: CC(CC1CC1)C1CC1, C[CH]C1CC1 + [CH2]C1CC1, 83.6
carboxy: CC(CC(=O)O)C1CC1, C[CH]C1CC1 + [CH2]C(=O)O, 83.6
methoxycarbonyl: COC(=O)CC(C)C1CC1, [CH2]C(=O)OC + C[CH]C1CC1, 83.7
methoxy: COCC(C)C1CC1, [CH2]OC + C[CH]C1CC1, 84.0
carbamoyl: CC(CC(N)=O)C1CC1, C[CH]C1CC1 + [CH2]C(N)=O, 84.0
tert-butyl: CC(CC(C)(C)C)C1CC1, C[CH]C1CC1 + [CH2]C(C)(C)C, 84.2
hydroxy: CC(CO)C1CC1, C[CH]C1CC1 + [CH2]O, 84.3
methyl: CCC(C)C1CC1, [CH2]C + C[CH]C1CC1, 85.4
ethyl: CCCC(C)C1CC1, [CH2]CC + C[CH]C1CC1, 85.8
isopropyl: CC(C)CC(C)C1CC1, [CH2]C(C)C + C[CH]C1CC1, 85.9
chloro: CC(CCl)C1CC1, C[CH]C1CC1 + [CH2]Cl, 86.3
aminomethyl: CC(CCN)C1CC1, C[CH]C1CC1 + [CH2]CN, 86.5
hydroxymethyl: CC(CCO)C1CC1, C[CH]C1CC1 + [CH2]CO, 86.6
H: CC(C)C1CC1, [CH3] + C[CH]C1CC1, 86.9
benzyl: CC(CCc1ccccc1)C1CC1, C[CH]C1CC1 + [CH2]Cc1ccccc1, 87.0
acetoxy: CC(=O)OCC(C)C1CC1, [CH2]OC(C)=O + C[CH]C1CC1, 87.1
bromo: CC(CBr)C1CC1, C[CH]C1CC1 + [CH2]Br, 87.5
nitro: CC(C[N+](=O)[O-])C1CC1, C[CH]C1CC1 + [CH2][N+](=O)[O-], 88.8
fluoro: CC(CF)C1CC1, C[CH]C1CC1 + [CH2]F, 89.3
trifluoromethyl: CC(CC(F)(F)F)C1CC1, C[CH]C1CC1 + [CH2]C(F)(F)F, 89.6
methylsulfonyl: CC(CS(C)(=O)=O)C1CC1, C[CH]C1CC1 + [CH2]S(C)(=O)=O, 89.9

4-methoxyphenyl: COc1ccc(NC(C)C(=O)O)cc1, COc1ccc(N[C](C)C(=O)O)cc1 + [H], 78.3
H: CC(N)C(=O)O, C[C](N)C(=O)O + [H], 78.4
2-furyl: CC(Nc1ccco1)C(=O)O, C[C](Nc1ccco1)C(=O)O + [H], 78.6
ethynyl: C#CNC(C)C(=O)O, C#CN[C](C)C(=O)O + [H], 78.9
4-pyridyl: CC(Nc1ccncc1)C(=O)O, C[C](Nc1ccncc1)C(=O)O + [H], 80.9
methoxycarbonyl: COC(=O)NC(C)C(=O)O, COC(=O)N[C](C)C(=O)O + [H], 83.1